**Vibrations (calculated, isolated molecules, harmonic)**

N[C@@H](C(=O)NCCl)C(F)(F)F, C4H6ClF3N2O

Vibrational wavenumbers, cm⁻¹: 30, 51, 64, 84, 160, 215, 261, 284, 321, 338, 377, 445, 496, 523, 590, 604, 666, 686, 720, 782, 844, 869, 944, 1037, 1110, 1151, 1159, 1211, 1238, 1243, 1281, 1297, 1344, 1369, 1416, 1483, 1546, 1672, 1782, 3086, 3125, 3200, 3510, 3600, 3602
Zero-point energy: 310 kJ/mol
Entropy at 298.15 K (vibrations below 60 cm^-1 counted as 60): 444.3 J/(mol K)
Rotational constants (GHz): 2.222, 0.435, 0.408

N[C@@H](C(=O)NCF)C(F)(F)F, C4H6F4N2O

Vibrational wavenumbers, cm⁻¹: 36, 60, 84, 93, 156, 230, 263, 302, 322, 342, 379, 462, 519, 544, 602, 614, 672, 700, 781, 845, 887, 951, 1029, 1104, 1143, 1151, 1175, 1207, 1239, 1248, 1301, 1322, 1376, 1414, 1440, 1510, 1554, 1674, 1790, 3079, 3101, 3173, 3507, 3601, 3607
Zero-point energy: 315 kJ/mol
Entropy at 298.15 K (vibrations below 60 cm^-1 counted as 60): 434.6 J/(mol K)
Rotational constants (GHz): 2.202, 0.601, 0.554

N[C@@H](C(=O)NCO)C(F)F, C4H8F2N2O2

Vibrational wavenumbers, cm⁻¹: 49, 66, 90, 118, 170, 226, 265, 277, 316, 332, 496, 509, 519, 579, 596, 619, 754, 817, 878, 890, 957, 1049, 1085, 1096, 1108, 1142, 1167, 1236, 1248, 1295, 1318, 1396, 1403, 1411, 1423, 1446, 1510, 1559, 1671, 1732, 3067, 3081, 3151, 3152, 3511, 3601, 3613, 3795
Zero-point energy: 370 kJ/mol
Entropy at 298.15 K (vibrations below 60 cm^-1 counted as 60): 423.8 J/(mol K)
Rotational constants (GHz): 2.974, 0.676, 0.637

N[C@@H](C(=O)NCOC(F)(F)F)[C@H]1CO1, C6H9F3N2O3

Vibrational wavenumbers, cm⁻¹: 17, 30, 37, 61, 90, 116, 171, 184, 239, 280, 306, 316, 365, 438, 443, 453, 484, 611, 620, 625, 650, 676, 705, 754, 830, 862, 886, 907, 947, 973, 1017, 1043, 1105, 1134, 1154, 1169, 1177, 1188, 1190, 1203, 1258, 1274, 1286, 1314, 1332, 1351, 1384, 1442, 1460, 1515, 1532, 1559, 1656, 1771, 3038, 3093, 3126, 3163, 3167, 3225, 3496, 3585, 3591
Zero-point energy: 449 kJ/mol
Entropy at 298.15 K (vibrations below 60 cm^-1 counted as 60): 494.0 J/(mol K)
Rotational constants (GHz): 1.914, 0.252, 0.248